## Vibrations of CNC[Si](C)(C)[C@H]1CS[C@H]2N[C@H](C(N)=O)C[C@@]12S, C11H23N3OS2Si, computed (gas phase, harmonic)

Frequencies (harmonic, cm-1): 11, 31, 50, 64, 66, 94, 111, 124, 128, 148, 164, 177, 181, 184, 205, 211, 220, 256, 262, 282, 283, 313, 326, 352, 372, 389, 399, 438, 452, 499, 540, 566, 634, 642, 657, 691, 700, 714, 716, 728, 751, 761, 780, 788, 810, 843, 853, 854, 862, 876, 902, 917, 975, 986, 997, 1007, 1030, 1062, 1096, 1105, 1124, 1132, 1139, 1149, 1168, 1171, 1212, 1231, 1252, 1264, 1275, 1287, 1290, 1296, 1306, 1313, 1332, 1337, 1367, 1394, 1438, 1454, 1458, 1461, 1467, 1470, 1475, 1491, 1493, 1502, 1507, 1523, 1592, 1764, 2566, 2935, 2984, 3003, 3023, 3030, 3051, 3053, 3065, 3075, 3085, 3102, 3107, 3110, 3112, 3117, 3120, 3123, 3137, 3517, 3561, 3580, 3731
Zero-point energy: 214.4 kcal/mol
Entropy at 298.15 K (vibrations below 60 cm^-1 counted as 60): 640.6 J/(mol K)
Rotational constants (GHz): 0.439, 0.228, 0.198